## Reaction thermochemistry, calculated (isolated molecules, 298.15 K, ±0.6 to 1.2 kcal/mol)

reaction	type	ΔH (kcal/mol)	Gibbs energy of reaction (kcal/mol)
CC(=O)Nc1c[nH]cc1C(N)=O + ClCl ⇌ NC(=O)c1c[nH]cc1NC(=O)CCl + Cl	chlorination of a saturated carbon	-25.9	-24.8
CC(=O)Nc1c[nH]cc1C(N)=O + ClCl ⇌ CC(=O)Nc1c(C(N)=O)c[nH]c1Cl + Cl	chlorination of the aromatic ring	-21.5	-20.9
CC(=O)Nc1c[nH]cc1C(N)=O + O[N+](=O)[O-] ⇌ CC(=O)Nc1c[nH]c([N+](=O)[O-])c1C(N)=O + O	nitration of the aromatic ring with nitric acid	-30.5	-28.4
CC(=O)Nc1c[nH]cc1C(N)=O + O ⇌ CC(=O)Nc1c[nH]cc1C(=O)O + N	hydrolysis of the C(=O)-N bond	-0.1	0.1
CC(=O)Nc1c[nH]cc1C(N)=O + O[N+](=O)[O-] ⇌ CC(=O)Nc1c(C(N)=O)c[nH]c1[N+](=O)[O-] + O	nitration of the aromatic ring with nitric acid	-25.8	-23.8
CC(=O)Nc1c[nH]cc1C(N)=O + ClCl ⇌ CC(=O)Nc1c[nH]c(Cl)c1C(N)=O + Cl	chlorination of the aromatic ring	-27.4	-27.2
CC(=O)Nc1c[nH]cc1C(N)=O + O ⇌ CC(=O)O + NC(=O)c1c[nH]cc1N	hydrolysis of the C(=O)-N bond	7.7	6.2
CC(=O)Nc1c[nH]cc1CCCC1CC1 + ClCl ⇌ CC(=O)Nc1c[nH]cc1CC(Cl)CC1CC1 + Cl	chlorination of a saturated carbon	-33.0	-32.1
CC(=O)Nc1c[nH]cc1CCCC1CC1 + C ⇌ CC(=O)Nc1c[nH]cc1C + CCCC1CC1	exchange of groups with methane	3.0	-0.3
CC(=O)Nc1c[nH]cc1CCCC1CC1 + [H][H] ⇌ CCCCCCc1c[nH]cc1NC(C)=O	opening of the three-membered ring with hydrogen	-35.9	-28.3
CC(=O)Nc1c[nH]cc1CCCC1CC1 + O[N+](=O)[O-] ⇌ CC(=O)Nc1c(CCCC2CC2)c[nH]c1[N+](=O)[O-] + O	nitration of the aromatic ring with nitric acid	-32.7	-30.6
CC(=O)Nc1c[nH]cc1CCCC1CC1 + ClCl ⇌ CC(=O)Nc1c(CCCC2CC2)c[nH]c1Cl + Cl	chlorination of the aromatic ring	-25.5	-25.3
CC(=O)Nc1c[nH]cc1CCCC1CC1 + [H][H] ⇌ CC(=O)Nc1c[nH]cc1CCCC(C)C	opening of the three-membered ring with hydrogen	-37.2	-29.1
CC(=O)Nc1c[nH]cc1CCCC1CC1 + ClCl ⇌ CC(=O)Nc1c[nH]c(Cl)c1CCCC1CC1 + Cl	chlorination of the aromatic ring	-28.1	-27.8
CC(=O)Nc1c[nH]nn1 + ClCl ⇌ CC(=O)Nc1nn[nH]c1Cl + Cl	chlorination of the aromatic ring	-20.1	-19.8
CC(=O)Nc1c[nH]nn1 + ClCl ⇌ O=C(CCl)Nc1c[nH]nn1 + Cl	chlorination of a saturated carbon	-26.1	-25.1
CC(=O)Nc1c[nH]nn1 + O ⇌ CC(=O)O + Nc1c[nH]nn1	hydrolysis of the C(=O)-N bond	5.2	3.7
CC(=O)Nc1c[nH]nn1 + C ⇌ CC + O=CNc1c[nH]nn1	exchange of groups with methane	9.1	9.0
CC(=O)Nc1c[nH]nn1 + O[N+](=O)[O-] ⇌ CC(=O)Nc1nn[nH]c1[N+](=O)[O-] + O	nitration of the aromatic ring with nitric acid	-20.4	-18.3
CC(=O)Nc1cc(C#N)cc(N(C)C2CCC(N)NC2F)c1 + ClCl ⇌ CC(=O)Nc1cc(C#N)cc(N(C)C2CCC(N)(Cl)NC2F)c1 + Cl	chlorination of a saturated carbon	-32.0	-30.5
CC(=O)Nc1cc(C#N)cc(N(C)C2CCC(N)NC2F)c1 + O[N+](=O)[O-] ⇌ CC(=O)Nc1cc(C#N)c([N+](=O)[O-])c(N(C)C2CCC(N)NC2F)c1 + O	nitration of the aromatic ring with nitric acid	-18.7	-16.7
CC(=O)Nc1cc(C#N)cc(N(C)C2CCC(N)NC2F)c1 + ClCl ⇌ CC(=O)Nc1cc(C#N)c(Cl)c(N(C)C2CCC(N)NC2F)c1 + Cl	chlorination of the aromatic ring	-20.9	-19.9
CC(=O)Nc1cc(C#N)cc(N(C)C2CCC(N)NC2F)c1 + O[N+](=O)[O-] ⇌ CC(=O)Nc1cc(N(C)C2CCC(N)NC2F)cc(C#N)c1[N+](=O)[O-] + O	nitration of the aromatic ring with nitric acid	-25.5	-23.2
CC(=O)Nc1cc(C#N)cc(N(C)C2CCC(N)NC2F)c1 + C ⇌ CC + CN(c1cc(C#N)cc(NC=O)c1)C1CCC(N)NC1F	exchange of groups with methane	12.9	12.7
CC(=O)Nc1cc(C#N)cc(N(C)C2CCC(N)NC2F)c1 + ClCl ⇌ CC(=O)Nc1cc(C#N)cc(N(C)C2CCC(N)NC2F)c1Cl + Cl	chlorination of the aromatic ring	-23.5	-22.2
CC(=O)Nc1cc(C#N)cc(N(C)C2CCC(N)NC2F)c1 + ClCl ⇌ CC(=O)Nc1cc(C#N)cc(N(C)C2CCC(N)NC2(F)Cl)c1 + Cl	chlorination of a saturated carbon	-28.0	-26.6
CC(=O)Nc1cc(C#N)cc(N(C)C2CCC(N)NC2F)c1 + O ⇌ CC(=O)O + CN(c1cc(N)cc(C#N)c1)C1CCC(N)NC1F	hydrolysis of the C(=O)-N bond	1.7	0.3
CC(=O)Nc1cc(C(C)=O)c(CN)c(S(N)(=O)=O)c1 + C#N ⇌ CC(=O)Nc1cc(C(C)(O)C#N)c(CN)c(S(N)(=O)=O)c1	addition of hydrogen cyanide to the carbonyl group	-5.4	7.3
CC(=O)Nc1cc(C(C)=O)c(CN)c(S(N)(=O)=O)c1 + [H][H] ⇌ CC(=O)Nc1cc(C(C)O)c(CN)c(S(N)(=O)=O)c1	hydrogenation of the C=O bond	-12.0	-3.9
CC(=O)Nc1cc(C(C)=O)c(CN)c(S(N)(=O)=O)c1 + O ⇌ CC(=O)Nc1cc(C(C)(O)O)c(CN)c(S(N)(=O)=O)c1	hydration of the carbonyl group	-4.4	7.7
CC(=O)Nc1cc(C(C)=O)c(CN)c(S(N)(=O)=O)c1 + NO ⇌ CC(=O)Nc1cc(C(C)=NO)c(CN)c(S(N)(=O)=O)c1 + O	oxime formation	-12.2	-11.0
CC(=O)Nc1cc(C(C)=O)c(CN)c(S(N)(=O)=O)c1 + CN ⇌ CN=C(C)c1cc(NC(C)=O)cc(S(N)(=O)=O)c1CN + O	imine formation with methylamine	0.4	0.9
CC(=O)Nc1cc(C(C)=O)c(CN)c(S(N)(=O)=O)c1 + O ⇌ CC(=O)O + CC(=O)c1cc(N)cc(S(N)(=O)=O)c1CN	hydrolysis of the C(=O)-N bond	2.9	1.0
CC(=O)Nc1cc(C(C)=O)c(CN)c(S(N)(=O)=O)c1 + ClCl ⇌ CC(=O)Nc1cc(S(N)(=O)=O)c(CN)c(C(C)=O)c1Cl + Cl	chlorination of the aromatic ring	-28.3	-28.0
CC(=O)Nc1cc(C(C)=O)c(CN)c(S(N)(=O)=O)c1 + O[N+](=O)[O-] ⇌ CC(=O)Nc1cc(C(C)=O)c(CN)c(S(N)(=O)=O)c1[N+](=O)[O-] + O	nitration of the aromatic ring with nitric acid	-21.9	-20.0
CC(=O)Nc1cc(C=NC2CCCC2)cc(S)c1[N+](=O)[O-] + C ⇌ CC + O=CNc1cc(C=NC2CCCC2)cc(S)c1[N+](=O)[O-]	exchange of groups with methane	9.2	9.5
CC(=O)Nc1cc(C=NC2CCCC2)cc(S)c1[N+](=O)[O-] + O ⇌ CC(=O)O + Nc1cc(C=NC2CCCC2)cc(S)c1[N+](=O)[O-]	hydrolysis of the C(=O)-N bond	0.5	-1.2
CC(=O)Nc1cc(C=NC2CCCC2)cc(S)c1[N+](=O)[O-] + ClCl ⇌ CC(=O)Nc1cc(C=NC2CCC(Cl)C2)cc(S)c1[N+](=O)[O-] + Cl	chlorination of a saturated carbon	-30.4	-29.3
CC(=O)Nc1cc(C=NC2CCCC2)cc(S)c1[N+](=O)[O-] + C ⇌ C=NC1CCCC1 + CC(=O)Nc1cc(C)cc(S)c1[N+](=O)[O-]	exchange of groups with methane	10.9	7.4
CC(=O)Nc1cc(C=NC2CCCC2)cc(S)c1[N+](=O)[O-] + O[N+](=O)[O-] ⇌ CC(=O)Nc1cc(C=NC2CCCC2)c([N+](=O)[O-])c(S)c1[N+](=O)[O-] + O	nitration of the aromatic ring with nitric acid	-19.9	-18.1
CC(=O)Nc1cc(C=NC2CCCC2)cc(S)c1[N+](=O)[O-] + ClCl ⇌ CC(=O)Nc1c(Cl)c(C=NC2CCCC2)cc(S)c1[N+](=O)[O-] + Cl	chlorination of the aromatic ring	-22.4	-21.6
CC(=O)Nc1cc(C=NC2CCCC2)cc(S)c1[N+](=O)[O-] + O[N+](=O)[O-] ⇌ CC(=O)Nc1c([N+](=O)[O-])c(S)cc(C=NC2CCCC2)c1[N+](=O)[O-] + O	nitration of the aromatic ring with nitric acid	-19.1	-16.7
CC(=O)Nc1cc(C=NC2CCCC2)cc(S)c1[N+](=O)[O-] + 3 [H][H] ⇌ CC(=O)Nc1cc(C=NC2CCCC2)cc(S)c1N + 2 O	reduction of the nitro group with hydrogen	-115.5	-112.2
CC(=O)Nc1cc(Cl)cc(Br)n1 + C ⇌ CC + O=CNc1cc(Cl)cc(Br)n1	exchange of groups with methane	9.3	9.2
CC(=O)Nc1cc(Cl)cc(Br)n1 + Cl ⇌ CC(=O)Nc1cc(Cl)cc(Cl)n1 + Br	exchange of bromine for chlorine	0.6	0.6
CC(=O)Nc1cc(Cl)cc(Br)n1 + O ⇌ CC(=O)O + Nc1cc(Cl)cc(Br)n1	hydrolysis of the C(=O)-N bond	0.8	-0.6
CC(=O)Nc1cc(Cl)cc(Br)n1 + ClCl ⇌ CC(=O)Nc1cc(Cl)c(Cl)c(Br)n1 + Cl	chlorination of the aromatic ring	-24.4	-23.7
CC(=O)Nc1cc(Cl)cc(Br)n1 + O[N+](=O)[O-] ⇌ CC(=O)Nc1nc(Br)cc(Cl)c1[N+](=O)[O-] + O	nitration of the aromatic ring with nitric acid	-16.3	-14.0
CC(=O)Nc1cc(Cl)cc(Br)n1 + ClCl ⇌ O=C(CCl)Nc1cc(Cl)cc(Br)n1 + Cl	chlorination of a saturated carbon	-25.8	-24.6
CC(=O)Nc1cc(Cl)cc(Br)n1 + O[N+](=O)[O-] ⇌ CC(=O)Nc1cc(Cl)c([N+](=O)[O-])c(Br)n1 + O	nitration of the aromatic ring with nitric acid	-18.7	-17.4
CC(=O)Nc1cc(Cl)cc(Br)n1 + ClCl ⇌ CC(=O)Nc1nc(Br)cc(Cl)c1Cl + Cl	chlorination of the aromatic ring	-22.8	-21.5
CC(=O)Nc1cc(F)ccc1C(=O)O + ClCl ⇌ O=C(CCl)Nc1cc(F)ccc1C(=O)O + Cl	chlorination of a saturated carbon	-25.3	-24.0
CC(=O)Nc1cc(F)ccc1C(=O)O + ClCl ⇌ CC(=O)Nc1cc(F)cc(Cl)c1C(=O)O + Cl	chlorination of the aromatic ring	-21.0	-20.5
CC(=O)Nc1cc(F)ccc1C(=O)O ⇌ CC(=O)Nc1cccc(F)c1 + O=C=O	loss of carbon dioxide	-0.4	-11.8
CC(=O)Nc1cc(F)ccc1C(=O)O + O[N+](=O)[O-] ⇌ CC(=O)Nc1cc(F)cc([N+](=O)[O-])c1C(=O)O + O	nitration of the aromatic ring with nitric acid	-20.0	-18.4
CC(=O)Nc1cc(F)ccc1C(=O)O + CN ⇌ CNC(=O)c1ccc(F)cc1NC(C)=O + O	condensation of the acid with methylamine	-6.2	-5.5
CC(=O)Nc1cc(F)ccc1C(=O)O + C ⇌ CC + O=CNc1cc(F)ccc1C(=O)O	exchange of groups with methane	9.2	9.1
CC(=O)Nc1cc(F)ccc1C(=O)O + CO ⇌ COC(=O)c1ccc(F)cc1NC(C)=O + O	esterification with methanol	-5.0	-3.7
CC(=O)Nc1cc(F)ccc1C(=O)O + O[N+](=O)[O-] ⇌ CC(=O)Nc1c(C(=O)O)ccc(F)c1[N+](=O)[O-] + O	nitration of the aromatic ring with nitric acid	-16.1	-14.0
CC(=O)Nc1cc(N)c2cnc(N)c(C)c2c1 + O ⇌ CC(=O)O + Cc1c(N)ncc2c(N)cc(N)cc12	hydrolysis of the C(=O)-N bond	1.1	-0.2
CC(=O)Nc1cc(N)c2cnc(N)c(C)c2c1 + O[N+](=O)[O-] ⇌ CC(=O)Nc1cc2c(C)c(N)ncc2c(N)c1[N+](=O)[O-] + O	nitration of the aromatic ring with nitric acid	-31.6	-29.8
CC(=O)Nc1cc(N)c2cnc(N)c(C)c2c1 + ClCl ⇌ CC(=O)Nc1cc(N)c2cnc(N)c(C)c2c1Cl + Cl	chlorination of the aromatic ring	-24.0	-22.5
CC(=O)Nc1cc(N)c2cnc(N)c(C)c2c1 + ClCl ⇌ CC(=O)Nc1cc(N)c2cnc(N)c(CCl)c2c1 + Cl	chlorination of a saturated carbon	-29.1	-27.8
CC(=O)Nc1cc(N)c2cnc(N)c(C)c2c1 + C ⇌ CC + Cc1c(N)ncc2c(N)cc(NC=O)cc12	exchange of groups with methane	8.5	8.4
CC(=O)Nc1cc(N)c2cnc(N)c(C)c2c1 + ClCl ⇌ CC(=O)Nc1cc2c(C)c(N)ncc2c(N)c1Cl + Cl	chlorination of the aromatic ring	-31.0	-30.2
CC(=O)Nc1cc(N)c2cnc(N)c(C)c2c1 + ClCl ⇌ Cc1c(N)ncc2c(N)cc(NC(=O)CCl)cc12 + Cl	chlorination of a saturated carbon	-27.0	-25.6
CC(=O)Nc1cc(N)c2cnc(N)c(C)c2c1 + O[N+](=O)[O-] ⇌ CC(=O)Nc1cc(N)c2c([N+](=O)[O-])nc(N)c(C)c2c1 + O	nitration of the aromatic ring with nitric acid	-26.6	-24.7
CC(=O)Nc1cc(OC(=O)c2ccccn2)ccn1 + ClCl ⇌ CC(=O)Nc1cc(OC(=O)c2ccccn2)c(Cl)cn1 + Cl	chlorination of the aromatic ring	-27.0	-26.3
CC(=O)Nc1cc(OC(=O)c2ccccn2)ccn1 + ClCl ⇌ CC(=O)Nc1cc(OC(=O)c2ccccn2)cc(Cl)n1 + Cl	chlorination of the aromatic ring	-30.2	-29.6
CC(=O)Nc1cc(OC(=O)c2ccccn2)ccn1 + C ⇌ CC + O=CNc1cc(OC(=O)c2ccccn2)ccn1	exchange of groups with methane	9.2	8.9
CC(=O)Nc1cc(OC(=O)c2ccccn2)ccn1 + O ⇌ CC(=O)Nc1cc(O)ccn1 + O=C(O)c1ccccn1	hydrolysis of the C(=O)-O bond	-7.9	-9.4
CC(=O)Nc1cc(OC(=O)c2ccccn2)ccn1 + ClCl ⇌ O=C(CCl)Nc1cc(OC(=O)c2ccccn2)ccn1 + Cl	chlorination of a saturated carbon	-26.2	-24.8
CC(=O)Nc1cc(OC(=O)c2ccccn2)ccn1 + O[N+](=O)[O-] ⇌ CC(=O)Nc1nccc(OC(=O)c2ccccn2)c1[N+](=O)[O-] + O	nitration of the aromatic ring with nitric acid	-19.3	-16.7
CC(=O)Nc1cc(OC(=O)c2ccccn2)ccn1 + O[N+](=O)[O-] ⇌ CC(=O)Nc1cc(OC(=O)c2ccccn2)cc([N+](=O)[O-])n1 + O	nitration of the aromatic ring with nitric acid	-28.4	-26.9
CC(=O)Nc1cc(OC(=O)c2ccccn2)ccn1 + O ⇌ CC(=O)O + Nc1cc(OC(=O)c2ccccn2)ccn1	hydrolysis of the C(=O)-N bond	1.4	-0.1
CC(=O)Nc1ccc(C(C)(C)C)cc1N=CC1CCCC1 + [H][H] ⇌ CC(=O)Nc1ccc(C(C)(C)C)cc1NCC1CCCC1	hydrogenation of the C=N bond	-20.1	-10.7
CC(=O)Nc1ccc(C(C)(C)C)cc1N=CC1CCCC1 + ClCl ⇌ CC(=O)Nc1cc(Cl)c(C(C)(C)C)cc1N=CC1CCCC1 + Cl	chlorination of the aromatic ring	-25.9	-24.8
CC(=O)Nc1ccc(C(C)(C)C)cc1N=CC1CCCC1 + C ⇌ C=Nc1cc(C(C)(C)C)ccc1NC(C)=O + CC1CCCC1	exchange of groups with methane	9.5	6.9
CC(=O)Nc1ccc(C(C)(C)C)cc1N=CC1CCCC1 + O[N+](=O)[O-] ⇌ CC(=O)Nc1cc([N+](=O)[O-])c(C(C)(C)C)cc1N=CC1CCCC1 + O	nitration of the aromatic ring with nitric acid	-23.9	-21.9
CC(=O)Nc1ccc(C(C)(C)C)cc1N=CC1CCCC1 + ClCl ⇌ CC(=O)Nc1ccc(C(C)(C)C)cc1N=CC1CCC(Cl)C1 + Cl	chlorination of a saturated carbon	-31.8	-30.2
CC(=O)Nc1ccc(C(C)(C)C)cc1N=CC1CCCC1 + O ⇌ CC(=O)O + CC(C)(C)c1ccc(N)c(N=CC2CCCC2)c1	hydrolysis of the C(=O)-N bond	2.8	1.1
CC(=O)Nc1ccc(C(C)(C)C)cc1N=CC1CCCC1 + ClCl ⇌ CC(=O)Nc1c(Cl)cc(C(C)(C)C)cc1N=CC1CCCC1 + Cl	chlorination of the aromatic ring	-26.4	-25.5
CC(=O)Nc1ccc(CN)c(C(N)=O)c1 + ClCl ⇌ CC(=O)Nc1cc(Cl)c(CN)c(C(N)=O)c1 + Cl	chlorination of the aromatic ring	-28.7	-28.2
CC(=O)Nc1ccc(CN)c(C(N)=O)c1 + O ⇌ CC(=O)Nc1ccc(CN)c(C(=O)O)c1 + N	hydrolysis of the C(=O)-N bond	1.7	2.0
CC(=O)Nc1ccc(CN)c(C(N)=O)c1 + ClCl ⇌ NCc1ccc(NC(=O)CCl)cc1C(N)=O + Cl	chlorination of a saturated carbon	-26.7	-25.4
CC(=O)Nc1ccc(CN)c(C(N)=O)c1 + C ⇌ CC(=O)Nc1ccc(CN)c(C)c1 + NC=O	exchange of groups with methane	11.2	7.6
CC(=O)Nc1ccc(CN)c(C(N)=O)c1 + C ⇌ CC(=O)Nc1ccc(C)c(C(N)=O)c1 + CN	exchange of groups with methane	7.7	4.4
CC(=O)Nc1ccc(CN)c(C(N)=O)c1 + ClCl ⇌ CC(=O)Nc1ccc(C(N)Cl)c(C(N)=O)c1 + Cl	chlorination of a saturated carbon	-31.5	-30.8
CC(=O)Nc1ccc(CN)c(C(N)=O)c1 + O[N+](=O)[O-] ⇌ CC(=O)Nc1ccc(CN)c(C(N)=O)c1[N+](=O)[O-] + O	nitration of the aromatic ring with nitric acid	-24.6	-22.7
CC(=O)Nc1ccc(CN)c(C(N)=O)c1 + O[N+](=O)[O-] ⇌ CC(=O)Nc1cc(C(N)=O)c(CN)cc1[N+](=O)[O-] + O	nitration of the aromatic ring with nitric acid	-28.1	-26.4